Computed positions (Å), displacements from the relaxed shape (Å), forces (eV/Å, ±0.009) and work on the way back, half of force times distance (eV), distorted molecules. Atoms in the order of the SMILES, hydrogens last

## N#C[C@H](C=O)/C=C\CN

{"atoms": ["N", "C", "C", "C", "O", "C", "C", "C", "N", "H", "H", "H", "H", "H", "H", "H", "H"],
 "positions": [[2.917, -2.434, -0.245], [1.977, -1.782, -0.074], [0.759, -1.002, 0.147], [-0.304, -1.891, 0.807], [-1.461, -1.573, 0.873], [0.24, -0.184, -0.867], [-0.29, 0.833, -1.27], [-0.609, 1.879, -0.243], [-0.59, 1.387, 1.131], [0.96, -0.223, 0.886], [0.064, -2.828, 1.255], [0.409, -0.971, -2.02], [-0.568, 1.114, -2.279], [0.133, 2.677, -0.33], [-1.569, 2.326, -0.527], [-0.775, 2.149, 1.769], [-1.333, 0.707, 1.253]],
 "displacements": [[0.0, 0.0, 0.0], [0.0, 0.0, 0.0], [0.0, 0.0, 0.0], [0.0, 0.0, 0.0], [0.0, 0.0, 0.0], [-0.039, 0.181, 0.265], [0.0, 0.0, 0.0], [0.0, 0.0, 0.0], [0.0, 0.0, 0.0], [0.0, 0.0, 0.0], [0.0, 0.0, 0.0], [0.0, 0.0, 0.0], [0.0, 0.0, 0.0], [0.0, 0.0, 0.0], [0.0, 0.0, 0.0], [0.0, 0.0, 0.0], [0.0, 0.0, 0.0]],
 "forces": [[-0.052, 0.012, 0.094], [-0.169, 0.319, -0.569], [0.475, -0.138, 3.547], [-0.073, 0.029, 0.073], [0.049, -0.019, -0.031], [3.723, -10.426, -7.093], [-3.607, 7.922, 0.1], [-0.604, 1.244, -0.207], [0.026, -0.118, -0.088], [0.378, -0.417, 1.104], [0.054, 0.03, -0.031], [-0.399, 1.874, 2.925], [0.231, -0.471, 0.05], [-0.023, 0.053, 0.041], [-0.048, 0.109, 0.104], [0.035, -0.034, -0.027], [0.002, 0.032, 0.01]],
 "work": [[0.0], [0.0], [0.0], [0.0], [0.0], [1.956], [0.0], [0.0], [0.0], [0.0], [0.0], [0.0], [0.0], [0.0], [0.0], [0.0], [0.0]]}

Sum of the work: 1.956 eV. Energy above the relaxed shape: 2.408 eV

## C=C(/C=C/N)[N+](=O)[O-]

{"atoms": ["C", "C", "C", "C", "N", "N", "O", "O", "H", "H", "H", "H", "H", "H"],
 "positions": [[-0.907, 1.515, 0.834], [-0.866, 0.585, -0.036], [0.032, -0.593, -0.018], [1.333, -0.431, 0.096], [2.329, -1.511, 0.296], [-2.044, 0.529, -1.019], [-2.817, 1.281, -1.125], [-1.948, -0.657, -1.913], [-1.685, 2.335, 0.699], [-0.146, 1.498, 1.757], [-0.289, -1.701, -0.423], [1.72, 0.398, 0.478], [3.324, -1.167, 0.074], [2.112, -2.339, 0.056]],
 "displacements": [[0.007, 0.029, -0.038], [0.031, 0.114, -0.042], [-0.022, 0.029, 0.063], [-0.017, 0.011, -0.123], [0.032, -0.072, -0.012], [-0.069, 0.084, -0.002], [-0.01, -0.057, -0.113], [0.015, -0.168, -0.106], [-0.044, 0.059, -0.079], [0.049, -0.014, 0.082], [0.02, -0.116, -0.013], [0.003, -0.149, 0.012], [0.084, 0.003, -0.017], [0.071, -0.012, 0.146]],
 "forces": [[0.337, 4.01, 4.069], [-0.573, -4.284, -2.043], [-1.736, -2.921, -2.651], [1.648, -5.183, 0.883], [2.314, 10.254, 1.311], [9.68, -12.457, -2.616], [-8.174, 8.218, -0.577], [-0.398, 4.315, 3.425], [1.285, -1.052, 0.554], [-1.95, 0.281, -2.36], [0.206, 3.227, 1.218], [1.632, 3.969, 0.84], [-2.497, -1.184, 0.381], [-1.774, -7.191, -2.434]],
 "work": [[0.018], [0.21], [0.107], [0.097], [0.34], [0.855], [0.161], [0.547], [0.081], [0.147], [0.193], [0.288], [0.11], [0.198]]}

Sum of the work: 3.350 eV. Energy above the relaxed shape: 3.622 eV